**Acidities, calculated (gas phase, 298.15 K, ±0.5 kcal/mol)**

**COC(=O)C(CC(F)(F)F)OC(C)=O**

ion formed                       atom  deprotonation enthalpy (kcal/mol)
COC(=O)[C-](CC(F)(F)F)OC(C)=O    C     355.7
[CH2-]C(=O)OC(CC(F)(F)F)C(=O)OC  C     359.0

**CP(C)C1(C(F)F)CNCC2CC21**

ion formed                  atom  deprotonation enthalpy (kcal/mol)
CP(C)C1(C(F)F)C[N-]CC2CC21  N     377.8

**OCCC1C=CC2=CC=CC21**

ion formed             atom  deprotonation enthalpy (kcal/mol)
[O-]CCC1C=CC2=CC=CC21  O     369.9

**CN(C)C(NC(=O)c1ccccc1)N(C)C**

ion formed                      atom  deprotonation enthalpy (kcal/mol)
CN(C)C([N-]C(=O)c1ccccc1)N(C)C  N     347.7

**CC(=O)C1CCC(S)C1**

ion formed           atom  deprotonation enthalpy (kcal/mol)
CC(=O)C1CCC([S-])C1  S     345.7
CC(=O)[C-]1CCC(S)C1  C     361.5

**CSCC(O)C(O)O**

ion formed       atom  deprotonation enthalpy (kcal/mol)
CSCC(O)C([O-])O  O     352.2
CSCC([O-])C(O)O  O     352.7

**C=Cc1nc(OC(C)=O)co1**

ion formed                atom  deprotonation enthalpy (kcal/mol)
C=Cc1nc(OC([CH2-])=O)co1  C     359.5